Reaction enthalpies from bond strengths, calculated (gas phase, 298.15 K, bond dissociation enthalpies in kcal/mol, ±0.5 kcal/mol)

C1CC2CNCC2C1 + ClCl → ClC1CCC2CNCC12 + Cl
Broken: C-H in C1CC2CNCC2C1 98.6, Cl-Cl in ClCl 57.8
Formed: C-Cl in ClC1CCC2CNCC12 83.9, H-Cl in Cl 103.0
ΔH = 156.4 - 186.9 = -30.5 kcal/mol

CNc1ccc(Cl)cc1 + Br → CBr + Nc1ccc(Cl)cc1
Broken: C-N in CNc1ccc(Cl)cc1 71.7, Br-H in Br 87.2
Formed: C-Br in CBr 70.2, N-H in Nc1ccc(Cl)cc1 90.5
ΔH = 158.9 - 160.7 = -1.8 kcal/mol

C#Cc1nc2ccc(F)cc2[nH]1 + C → C#CC + Fc1ccc2nc[nH]c2c1
Broken: C-C in C#Cc1nc2ccc(F)cc2[nH]1 142.0, C-H in C 104.7
Formed: C-C in C#CC 126.2, C-H in Fc1ccc2nc[nH]c2c1 116.0
ΔH = 246.7 - 242.2 = 4.5 kcal/mol

COc1cccc2cc(C3CC3)[nH]c12 + [H][H] → CO + c1ccc2[nH]c(C3CC3)cc2c1
Broken: O-C in COc1cccc2cc(C3CC3)[nH]c12 102.6, H-H in [H][H] 104.1
Formed: O-H in CO 104.7, C-H in c1ccc2[nH]c(C3CC3)cc2c1 112.9
ΔH = 206.7 - 217.6 = -10.9 kcal/mol